# Condensation of the acid with methylamine with CN by substituent, computed (gas phase, 298.15 K, ±3 kJ/mol)

| substituent | molecule | product | reaction enthalpy (kJ/mol) |
| --- | --- | --- | --- |
| 4-fluorophenyl | N#CNC(C(=O)O)c1ccc(F)cc1 | CNC(=O)C(NC#N)c1ccc(F)cc1 + O | -44.2 |
| aminomethyl | N#CNC(CN)C(=O)O | CNC(=O)C(CN)NC#N + O | -38.7 |
| H | N#CNCC(=O)O | CNC(=O)CNC#N + O | -34.4 |
| 4-cyanophenyl | N#CNC(C(=O)O)c1ccc(C#N)cc1 | CNC(=O)C(NC#N)c1ccc(C#N)cc1 + O | -40.2 |
| 2-furyl | N#CNC(C(=O)O)c1ccco1 | CNC(=O)C(NC#N)c1ccco1 + O | -46.1 |
| trifluoromethoxy | N#CNC(OC(F)(F)F)C(=O)O | CNC(=O)C(NC#N)OC(F)(F)F + O | -49.5 |